# Computed reaction thermochemistry (gas phase, 298.15 K, ±0.6 kcal/mol)

reaction: type, reaction enthalpy (kcal/mol), Gibbs energy of reaction (kcal/mol)
C=CC(=O)CCC=O + methanol (CO) ⇌ C=CC(O)(CCC=O)OC: addition of methanol to the carbonyl group, -6.2, 7.2
C=CCC(=O)CCC=O + hydrogen chloride (Cl) ⇌ O=CCCC(=O)CCCCl: addition of hydrogen chloride to the C=C bond, -15.6, -4.2